# Bonds broken and formed, computed (gas phase, 298.15 K, bond dissociation enthalpies in kJ/mol, ±3 kJ/mol)

C#CCOC(=O)c1cccc(-c2ccccc2)c1 + N → NC(=O)c1cccc(-c2ccccc2)c1 + C#CCO
Broken: C-O in C#CCOC(=O)c1cccc(-c2ccccc2)c1 420.6, N-H in N 448.6
Formed: C-N in NC(=O)c1cccc(-c2ccccc2)c1 410.2, O-H in C#CCO 444.8
ΔH = 869.2 - 855.0 = 14.2 kJ/mol

O=C(O)c1cccc(O)c1 + C → CO + O=C(O)c1ccccc1
Broken: O-C in O=C(O)c1cccc(O)c1 468.5, C-H in C 438.0
Formed: O-C in CO 384.1, C-H in O=C(O)c1ccccc1 472.9
ΔH = 906.5 - 857.0 = 49.5 kJ/mol